# Reaction enthalpies from bond strengths (calculated, isolated molecules, 298.15 K, bond dissociation enthalpies in kcal/mol, ±0.5 kcal/mol)

FC(F)(F)c1ccccn1 + C -> CC(F)(F)F + c1ccncc1
Broken: C-C in FC(F)(F)c1ccccn1 104.3, C-H in C 104.7
Formed: C-C in CC(F)(F)F 102.9, C-H in c1ccncc1 107.3
ΔH = 209.0 - 210.2 = -1.2 kcal/mol